Geometry and vibrations of CP(C)c1ccc(P(C)C)[nH]1, C8H15NP2, computed (isolated molecules, Å, at the energy minimum)

Harmonic vibrations (cm^-1): 20, 22, 94, 105, 120, 183, 189, 200, 203, 214, 226, 261, 270, 288, 321, 402, 425, 498, 589, 646, 683, 693, 694, 726, 726, 791, 831, 831, 871, 890, 891, 916, 919, 949, 971, 973, 983, 1064, 1131, 1252, 1257, 1316, 1316, 1330, 1331, 1362, 1439, 1443, 1464, 1465, 1467, 1467, 1476, 1476, 1480, 1480, 1556, 3030, 3030, 3032, 3032, 3118, 3118, 3118, 3119, 3132, 3132, 3132, 3133, 3228, 3243, 3641
Zero-point energy: 564.8 kJ/mol
Entropy at 298.15 K (vibrations below 60 cm^-1 counted as 60): 487.0 J/(mol K)
Rotational constants (GHz): 2.133, 0.360, 0.354

26
CP(C)c1ccc(P(C)C)[nH]1
H 3.89 -0.16 -0.14
H -4.41 1.77 -0.93
H -3.68 0.15 -1.00
H 1.86 -2.40 2.32
C 2.04 -1.48 2.87
H -2.76 2.36 -3.21
P -2.00 1.94 -0.95
C -2.00 1.71 -2.77
H -1.41 -1.26 -1.41
H 1.18 -1.26 3.49
N 0.18 0.92 0.39
H -1.03 2.00 -3.18
C 3.67 -0.83 0.69
P 2.37 -0.07 1.75
C 0.37 -1.23 -0.07
H 4.57 -0.97 1.28
C -0.75 -0.71 -0.76
H 2.91 -1.62 3.52
H 0.73 -2.24 -0.08
C 0.94 -0.19 0.65
C -0.85 0.64 -0.46
H -3.70 1.05 0.53
H 0.36 1.84 0.78
H -2.22 0.68 -3.05
H 3.35 -1.79 0.30
C -3.60 1.14 -0.55